## Reaction enthalpies from bond strengths, computed (isolated molecules, 298.15 K, bond dissociation enthalpies in kcal/mol, ±0.5 kcal/mol)

BrN1CCCC1 + hydrogen fluoride (F) -> FC1CCN(Br)C1 + hydrogen ([H][H])
Broken: C-H in BrN1CCCC1 98.0, F-H in hydrogen fluoride (F) 136.3
Formed: C-F in FC1CCN(Br)C1 112.0, H-H in hydrogen ([H][H]) 104.1
ΔH = 234.3 - 216.1 = 18.2 kcal/mol

C#CC1CCN(C)C1 + hydrogen chloride (Cl) -> chloroacetylene (C#CCl) + CN1CCCC1
Broken: C-C in C#CC1CCN(C)C1 122.6, Cl-H in hydrogen chloride (Cl) 103.0
Formed: C-Cl in chloroacetylene (C#CCl) 109.6, C-H in CN1CCCC1 97.6
ΔH = 225.6 - 207.2 = 18.4 kcal/mol

C#CC1CCN(O)C1 + hydrogen chloride (Cl) -> C#CC1CCN(O)C1Cl + hydrogen ([H][H])
Broken: C-H in C#CC1CCN(O)C1 94.6, Cl-H in hydrogen chloride (Cl) 103.0
Formed: C-Cl in C#CC1CCN(O)C1Cl 81.0, H-H in hydrogen ([H][H]) 104.1
ΔH = 197.6 - 185.1 = 12.5 kcal/mol